**Geometry (computed, gas phase, Å, at the energy minimum)**

27
C10H12N4O
H -0.3753 0.5300 0.8936
H 0.2176 3.4494 0.0243
C 0.2263 2.6163 0.7130
H 1.1137 -1.5301 1.7774
C -0.9252 1.2424 -1.0051
C 0.0881 2.9536 2.1778
C -1.3678 -1.2908 -1.1053
C 1.4160 2.5219 1.6399
N -2.3191 0.0021 -2.6179
N -2.6946 -1.2172 -2.8779
N -2.1152 -2.0116 -1.9656
C 0.7375 -1.8665 -0.2935
C 1.0718 -2.8157 -1.3712
C -0.3754 1.3751 0.2096
H -2.2451 -3.0081 -1.9978
C 1.3829 -2.2583 1.0161
C -1.5000 0.0139 -1.5224
N 1.3081 -3.5786 -2.2072
H -0.9677 2.0896 -1.6788
H 2.1925 3.2636 1.5351
H 1.0515 -0.8675 -0.6033
H -0.0422 3.9923 2.4377
H 1.0374 -3.2421 1.3231
H 2.4646 -2.2796 0.9055
O -0.6829 -1.8707 -0.0913
H -0.4613 2.2564 2.7928
H 1.7638 1.5303 1.8914

Structure: C[C@@H](C#N)Oc1[nH]nnc1/C=C/C1CC1

21
C7H10O4
C -1.6418 1.1142 2.1858
H 0.3981 0.4172 2.4046
O -0.1570 0.6250 0.4206
H 0.1926 -1.9428 -4.2417
H -0.3262 -0.4879 -3.3630
C 0.8511 -0.0614 -0.1157
H 2.7981 -0.6854 -1.4765
H -0.7207 -0.8101 1.8038
C -2.0397 0.8202 3.5595
H -2.6163 0.3276 5.6949
H 2.3833 0.4236 -2.8424
O 1.0569 0.4193 -1.3493
H -2.4788 0.9380 1.5105
H 1.0229 -0.3954 -4.5199
C 2.0147 -0.3117 -2.1261
C -2.3409 0.5539 4.6951
O 1.4410 -1.3946 -2.7524
H -1.3659 2.1646 2.0953
C -0.4689 0.2476 1.7695
C 0.5289 -1.0236 -3.7744
O 1.4687 -0.9384 0.4218

Structure: C#CCCOC(=O)OCOC

25
C9H12O4
H 0.1427 -2.2496 3.9505
H 1.0234 -1.7981 -3.0531
O 1.1937 1.4121 0.5614
H -1.7585 0.2241 -2.2478
H -0.0244 3.6715 0.1208
C 0.0950 1.0335 0.2401
C 0.6151 -1.2781 3.8894
C 1.2233 -1.0751 -2.2583
H -0.7383 -1.9535 1.7331
H 0.9848 0.4413 2.7269
C -0.4663 -0.3210 0.4900
H 1.1826 -0.9433 4.7447
H 0.5321 2.9797 -1.4162
H -1.1439 3.5826 -1.2677
O -0.8141 1.8125 -0.3648
C -1.2737 -0.9964 -0.5703
C 0.4991 -0.5216 2.7889
O 0.2395 -0.0569 -2.2486
H 2.1781 -0.5909 -2.4365
O -2.0560 -1.8870 -0.3127
H -1.2651 -1.4340 -2.6482
C -0.3212 3.0994 -0.7538
H 1.2658 -1.6013 -1.3006
C -0.2642 -0.9811 1.6481
C -1.0496 -0.5690 -2.0154

Structure: C=C/C=C(/C(=O)COC)C(=O)OC